Geometry, calculated (gas phase, Å, at the energy minimum):

COCCS(=O)(=O)O, C3H8O4S:

Rotational constants (GHz): 3.722, 1.131, 1.079

16
C3H8O4S
O 2.228 -0.867 0.046
C 0.170 -0.174 1.453
H 0.740 0.280 2.263
H -1.503 0.527 -2.563
O 1.512 -2.386 1.863
H -0.728 -0.636 1.858
O 0.194 -2.226 -0.130
C -1.005 1.092 -1.782
H -0.779 1.636 0.798
H -0.054 1.476 -2.155
S 1.198 -1.477 0.820
H -0.198 -1.545 -0.713
H 0.794 1.307 0.031
O -0.795 0.210 -0.693
H -1.639 1.928 -1.479
C -0.135 0.854 0.385

COc1ccc(CS(=O)(=O)O)cc1, C8H10O4S:

Rotational constants (GHz): 2.077, 0.334, 0.318

23
C8H10O4S
H -0.029 3.241 -0.223
O 2.456 1.450 -1.890
C -0.634 -1.278 -0.532
O 2.549 2.300 0.394
O -1.249 -2.524 1.464
H -0.064 0.023 -2.132
H -0.157 2.565 -1.855
C -0.769 -0.251 1.648
H -0.970 -0.350 2.705
H -0.715 -2.136 -1.180
S 2.010 2.535 -1.081
C -0.272 -0.047 -1.073
C -0.410 0.965 1.095
C -0.885 -1.380 0.834
H -0.429 -3.941 0.188
O 2.324 3.880 -1.400
C -1.376 -3.687 0.666
H 2.664 1.350 0.526
H -1.666 -4.482 1.343
C 0.250 2.403 -0.857
H -2.146 -3.558 -0.096
H -0.323 1.836 1.732
C -0.161 1.085 -0.275

CS(=O)(=O)O, CH4O3S:

Rotational constants (GHz): 4.951, 4.623, 4.538

9
CH4O3S
O -0.782 -1.432 0.200
H 1.253 0.024 -1.089
H -0.364 0.623 -1.582
H -0.196 -2.083 0.605
O -1.461 0.759 0.973
S -0.298 0.008 0.672
H 0.713 1.655 -0.601
O 0.734 -0.190 1.635
C 0.401 0.636 -0.812

O=S(=O)(O)CBr, CH3BrO3S:

Rotational constants (GHz): 4.712, 1.038, 1.025

9
CH3BrO3S
H -1.116 1.015 1.421
H 1.157 -0.399 -1.440
Br 0.133 1.871 -1.321
S 0.183 -0.457 0.680
O -1.225 0.101 1.127
O 1.196 0.258 1.371
C 0.219 -0.026 -1.041
O 0.084 -1.869 0.726
H -0.632 -0.495 -1.523

O=S(=O)(O)CC1CC1, C4H8O3S:

Rotational constants (GHz): 3.792, 1.134, 1.096

16
C4H8O3S
C 2.043 0.190 -0.256
C 0.644 -0.315 -0.467
C 0.951 1.149 -0.634
H 0.038 -1.819 0.963
H -2.063 1.133 -0.588
H 0.589 1.821 0.130
S -1.889 -0.661 0.485
H 0.461 -0.883 -1.368
H 0.083 -0.174 1.616
H 2.782 -0.059 -1.000
O -2.539 -1.046 1.685
O -2.116 0.907 0.349
H 0.958 1.553 -1.634
C -0.138 -0.769 0.730
H 2.411 0.227 0.759
O -2.215 -1.255 -0.769

O=S(=O)(O)CC1CCC1, C5H10O3S:

Rotational constants (GHz): 3.296, 0.825, 0.780

19
C5H10O3S
H 0.930 2.884 0.903
C 0.957 0.633 0.660
C -0.680 -0.613 -1.006
H -0.962 -0.304 1.093
H -1.738 -0.695 -1.258
O -0.382 -2.941 -2.113
C -0.863 1.686 0.213
C 0.358 1.983 1.109
C -0.470 0.192 0.257
H 1.590 0.752 -0.220
H -0.724 2.094 -0.789
S -0.135 -2.290 -0.878
O 1.444 -2.117 -0.772
H 1.688 -2.200 0.158
H 1.486 0.039 1.403
H 0.088 1.965 2.163
H -0.153 -0.188 -1.860
H -1.851 1.958 0.576
O -0.584 -2.838 0.360